## Proton affinities, computed (isolated molecules, 298.15 K, ±2 kJ/mol)

### C=CCP(C)C

| ion formed | atom | proton affinity (kJ/mol) |
| --- | --- | --- |
| C=CC[PH+](C)C | P | 958 |

### O=C(O)Nc1ncsn1

| ion formed | atom | proton affinity (kJ/mol) |
| --- | --- | --- |
| O=C(O)Nc1nsc[nH+]1 | N | 892 |
| O=C(O)Nc1ncs[nH+]1 | N | 886 |
| OC(=[OH+])Nc1ncsn1 | O | 868 |

### C=CSC(C=C)[N+](=O)[O-]

| ion formed | atom | proton affinity (kJ/mol) |
| --- | --- | --- |
| C=C[SH+]C(C=C)[N+](=O)[O-] | S | 786 |